Bond strengths, calculated (gas phase, 298.15 K, machine-learned potential, ±0.5 kcal/mol)

CN(C)c1cc(F)oc1S(C)(=O)=O

bond,radicals formed,bond dissociation enthalpy (kcal/mol)
C-F,CN(C)c1c[c]oc1S(C)(=O)=O + [F] (fluorine atom),130.2
C-H,CN(C)c1[c]c(F)oc1S(C)(=O)=O + [H] (hydrogen atom),121.4
C-H,[CH2]S(=O)(=O)c1oc(F)cc1N(C)C + [H] (hydrogen atom),103.0
C-N,C[N]C + CS(=O)(=O)c1[c]cc(F)o1,101.8
C-H,[CH2]N(C)c1cc(F)oc1S(C)(=O)=O + [H] (hydrogen atom),91.4
C-S,CN(C)c1[c]oc(F)c1 + C[S](=O)=O,79.0
C-S,CN(C)c1cc(F)oc1[S](=O)=O + [CH3] (methyl radical),71.6
C-N,[CH3] (methyl radical) + C[N]c1cc(F)oc1S(C)(=O)=O,69.6

CC=NN

bond,radicals formed,bond dissociation enthalpy (kcal/mol)
C-H,C[C]=NN + [H] (hydrogen atom),100.5
C-C,[CH3] (methyl radical) + [CH]=NN,93.8
N-H,CC=N[NH] + [H] (hydrogen atom),89.7
C-H,[CH2]C=NN + [H] (hydrogen atom),85.4
N-N,CC=[N] + [NH2] (amino radical),61.4

C#CCC1CN=NN1

bond,radicals formed,bond dissociation enthalpy (kcal/mol)
C-H,[C]#CCC1CN=NN1 + [H] (hydrogen atom),133.5
C-C,[C]#C + [CH2]C1CN=NN1,125.9
N-H,C#CCC1CN=N[N]1 + [H] (hydrogen atom),94.2
C-H,C#CC[C]1CN=NN1 + [H] (hydrogen atom),92.1
C-H,C#C[CH]C1CN=NN1 + [H] (hydrogen atom),90.3
C-H,C#CCC1[CH]N=NN1 + [H] (hydrogen atom),83.9
C-C,C#C[CH2] + [CH]1CN=NN1,71.4

CS(=O)(=O)c1cc2ccc(C(N)=O)cc2o1

bond,radicals formed,bond dissociation enthalpy (kcal/mol)
C-H,CS(=O)(=O)c1[c]c2ccc(C(N)=O)cc2o1 + [H] (hydrogen atom),122.0
C-H,CS(=O)(=O)c1cc2[c]cc(C(N)=O)cc2o1 + [H] (hydrogen atom),114.1
C-H,CS(=O)(=O)c1cc2ccc(C(N)=O)[c]c2o1 + [H] (hydrogen atom),113.9
C-H,CS(=O)(=O)c1cc2c[c]c(C(N)=O)cc2o1 + [H] (hydrogen atom),111.7
N-H,CS(=O)(=O)c1cc2ccc(C([NH])=O)cc2o1 + [H] (hydrogen atom),110.5
C-H,[CH2]S(=O)(=O)c1cc2ccc(C(N)=O)cc2o1 + [H] (hydrogen atom),104.3
C-C,CS(=O)(=O)c1cc2cc[c]cc2o1 + N[C]=O,100.7
C-N,CS(=O)(=O)c1cc2ccc([C]=O)cc2o1 + [NH2] (amino radical),98.4
C-S,C[S](=O)=O + NC(=O)c1ccc2c[c]oc2c1,85.1
C-S,[CH3] (methyl radical) + NC(=O)c1ccc2cc([S](=O)=O)oc2c1,73.8

O=C(O)N(CCO)C1CC1

bond,radicals formed,bond dissociation enthalpy (kcal/mol)
O-H,[O]C(=O)N(CCO)C1CC1 + [H] (hydrogen atom),109.1
C-H,O=C(O)N(CCO)C1[CH]C1 + [H] (hydrogen atom),109.1
C-O,O=[C]N(CCO)C1CC1 + [OH] (hydroxyl radical),108.5
O-H,[O]CCN(C(=O)O)C1CC1 + [H] (hydrogen atom),107.0
C-H,O=C(O)N(CCO)[C]1CC1 + [H] (hydrogen atom),101.6
C-N,O=C(O)[N]CCO + [CH]1CC1,100.1
C-O,[CH2]CN(C(=O)O)C1CC1 + [OH] (hydroxyl radical),96.3
C-H,O=C(O)N([CH]CO)C1CC1 + [H] (hydrogen atom),95.1
C-H,O=C(O)N(C[CH]O)C1CC1 + [H] (hydrogen atom),92.3
C-N,O=[C]O + OCC[N]C1CC1,91.4
C-N,O=C(O)[N]C1CC1 + [CH2]CO,86.5
C-C,[CH2]N(C(=O)O)C1CC1 + [CH2]O,82.5

CC(C)CP[N+](=O)[O-]

bond,radicals formed,bond dissociation enthalpy (kcal/mol)
C-H,[CH2]C(C)CP[N+](=O)[O-] + [H] (hydrogen atom),102.4
C-H,CC(C)[CH]P[N+](=O)[O-] + [H] (hydrogen atom),95.9
C-H,C[C](C)CP[N+](=O)[O-] + [H] (hydrogen atom),94.9
C-C,[CH3] (methyl radical) + C[CH]CP[N+](=O)[O-],86.6
C-C,C[CH]C (isopropyl radical) + [CH2]P[N+](=O)[O-],85.4
P-H,CC(C)C[P][N+](=O)[O-] + [H] (hydrogen atom),80.5
C-P,[CH2]C(C)C + O=[N+]([O-])[PH],76.5
N-P,CC(C)C[PH] + O=[N+][O-],47.1